# Conformers (computed, gas phase, atoms numbered as in the SMILES, hydrogens last, from a machine-learned potential, ±0.004 eV)

## C=C[C@H](N/C=C\Br)[C@@H]1CO1

conformer,shape,ΔE (eV)
1,C1-C2-C3-N4 -118°; C2-C3-N4-C5 66°; C3-N4-C5-C6 -155°; C2-C3-C8-C9 152°,0.000
2,C1-C2-C3-N4 -126°; C2-C3-N4-C5 60°; C3-N4-C5-C6 152°; C2-C3-C8-C9 -99°,0.010
3,C1-C2-C3-N4 114°; C2-C3-N4-C5 75°; C3-N4-C5-C6 -152°; C2-C3-C8-C9 151°,0.038
4,C1-C2-C3-N4 135°; C2-C3-N4-C5 -58°; C3-N4-C5-C6 -152°; C2-C3-C8-C9 -94°,0.047
5,C1-C2-C3-N4 116°; C2-C3-N4-C5 -47°; C3-N4-C5-C6 159°; C2-C3-C8-C9 147°,0.061

## C=C[C@H](N/C=C/Br)NC(C)=O

conformer,shape,ΔE (eV)
1,C1-C2-C3-N4 144°; C2-C3-N4-C5 -64°; C3-N4-C5-C6 -137°; C2-C3-N8-C9 -172°; C3-N8-C9-C10 -173°,0.000
2,C1-C2-C3-N4 144°; C2-C3-N4-C5 -66°; C3-N4-C5-C6 -135°; C2-C3-N8-C9 -174°; C3-N8-C9-C10 -171°,0.005
3,C1-C2-C3-N4 -15°; C2-C3-N4-C5 -73°; C3-N4-C5-C6 -134°; C2-C3-N8-C9 -172°; C3-N8-C9-C10 -174°,0.008
4,C1-C2-C3-N4 153°; C2-C3-N4-C5 -68°; C3-N4-C5-C6 18°; C2-C3-N8-C9 -168°; C3-N8-C9-C10 -174°,0.024
5,C1-C2-C3-N4 14°; C2-C3-N4-C5 163°; C3-N4-C5-C6 9°; C2-C3-N8-C9 -117°; C3-N8-C9-C10 -177°,0.060

## C=C[C@H](N/C=C/Br)Oc1ccccc1

conformer,shape,ΔE (eV)
1,C1-C2-C3-N4 119°; C2-C3-N4-C5 172°; C3-N4-C5-C6 147°; C2-C3-O8-C9 -89°; C3-O8-C9-C10 18°,0.000
2,C1-C2-C3-N4 120°; C2-C3-N4-C5 173°; C3-N4-C5-C6 147°; C2-C3-O8-C9 -91°; C3-O8-C9-C10 -159°,0.000
3,C1-C2-C3-N4 128°; C2-C3-N4-C5 -62°; C3-N4-C5-C6 -147°; C2-C3-O8-C9 -171°; C3-O8-C9-C10 -104°,0.017
4,C1-C2-C3-N4 124°; C2-C3-N4-C5 -59°; C3-N4-C5-C6 -146°; C2-C3-O8-C9 -88°; C3-O8-C9-C10 -164°,0.036
5,C1-C2-C3-N4 141°; C2-C3-N4-C5 -67°; C3-N4-C5-C6 5°; C2-C3-O8-C9 -174°; C3-O8-C9-C10 22°,0.057

## C=C[C@H](N/C=C\Br)Oc1ccccc1

conformer,shape,ΔE (eV)
1,C1-C2-C3-N4 119°; C2-C3-N4-C5 172°; C3-N4-C5-C6 156°; C2-C3-O8-C9 -88°; C3-O8-C9-C10 -162°,0.000
2,C1-C2-C3-N4 -24°; C2-C3-N4-C5 -64°; C3-N4-C5-C6 -153°; C2-C3-O8-C9 -167°; C3-O8-C9-C10 -94°,0.016
3,C1-C2-C3-N4 -21°; C2-C3-N4-C5 -67°; C3-N4-C5-C6 -155°; C2-C3-O8-C9 -170°; C3-O8-C9-C10 15°,0.026
4,C1-C2-C3-N4 -112°; C2-C3-N4-C5 175°; C3-N4-C5-C6 155°; C2-C3-O8-C9 -85°; C3-O8-C9-C10 9°,0.069
5,C1-C2-C3-N4 -24°; C2-C3-N4-C5 171°; C3-N4-C5-C6 154°; C2-C3-O8-C9 74°; C3-O8-C9-C10 -21°,0.072